# Bonds broken and formed (computed, isolated molecules, 298.15 K, bond dissociation enthalpies in kJ/mol, ±2 kJ/mol)

C[N+](C)([O-])CCC1CO1 + Br → C[N+](C)([O-])CCBr + C1CO1: ΔH 40.6 kJ/mol
  broken: C-C in C[N+](C)([O-])CCC1CO1 403.2, Br-H in Br 364.7
  formed: C-Br in C[N+](C)([O-])CCBr 292.5, C-H in C1CO1 434.8

C[N+](C)([O-])CCCCO + C → CC[N+](C)(C)[O-] + CCCO: ΔH 33.6 kJ/mol
  broken: C-C in C[N+](C)([O-])CCCCO 401.2, C-H in C 438.0
  formed: C-C in CC[N+](C)(C)[O-] 380.9, C-H in CCCO 424.7

C[N+](C)([O-])CCCF + C → CCCC[N+](C)(C)[O-] + F: ΔH -30.6 kJ/mol
  broken: C-F in C[N+](C)([O-])CCCF 474.9, C-H in C 438.0
  formed: C-C in CCCC[N+](C)(C)[O-] 373.2, F-H in F 570.3

C[N+](C)([O-])CCCO + C → CC[N+](C)(C)[O-] + CCO: ΔH 40.6 kJ/mol
  broken: C-C in C[N+](C)([O-])CCCO 409.8, C-H in C 438.0
  formed: C-C in CC[N+](C)(C)[O-] 380.9, C-H in CCO 426.3

C[N+](C)([O-])CCN + C → CC[N+](C)(C)[O-] + CN: ΔH 24.6 kJ/mol
  broken: C-C in C[N+](C)([O-])CCN 355.3, C-H in C 438.0
  formed: C-C in CC[N+](C)(C)[O-] 380.9, C-H in CN 387.8